## Conformers, calculated (gas phase, atoms numbered as in the SMILES, hydrogens last, machine-learned potential, ±0.1 kcal/mol)

### C#CC1CCN(SC)CC1

conformer	shape	ΔE (kcal/mol)
1	C5-N6-S7-C8 -66°; C2 on C3 axial; S7 on N6 equatorial	0.00
2	C5-N6-S7-C8 66°; C2 on C3 equatorial; S7 on N6 equatorial	0.11
3	C5-N6-S7-C8 -111°; C2 on C3 equatorial; S7 on N6 equatorial	1.18
4	C5-N6-S7-C8 125°; C2 on C3 axial; S7 on N6 equatorial	1.42
5	C5-N6-S7-C8 -113°; C2 on C3 equatorial; S7 on N6 axial	1.87

### C#CC1CCN(c2ccccc2)CC1

conformer	shape	ΔE (kcal/mol)
1	C5-N6-C7-C8 -59°	0.00
2	C5-N6-C7-C8 -123°	0.16
3	C5-N6-C7-C8 20°	5.16
4	C5-N6-C7-C8 170°	6.75

### C#CN1CCC(C#N)CC1

conformer	shape	ΔE (kcal/mol)
1	differs in other angles	0.00
2	differs in other angles	0.11
3	differs in other angles	5.68
4	differs in other angles	6.52

### C#CN1CCC(C(=O)O)CC1

conformer	shape	ΔE (kcal/mol)
1	C5-C6-C7-O8 -8°; C6-C7-O9-H18 179°	0.00
2	C5-C6-C7-O8 -15°; C6-C7-O9-H18 -2°	5.36
3	C5-C6-C7-O8 -113°; C6-C7-O9-H18 -178°	5.72
4	C5-C6-C7-O8 -115°; C6-C7-O9-H18 -178°	5.86
5	C5-C6-C7-O8 119°; C6-C7-O9-H18 0°	6.03

### C#CN1CCC(C(C)(C)C)CC1

conformer	shape	ΔE (kcal/mol)
1	C5-C6-C7-C8 177°	0.00
2	C5-C6-C7-C8 50°	5.19
3	C5-C6-C7-C8 -69°	5.21
4	C5-C6-C7-C8 -67°	5.84
5	C5-C6-C7-C8 -66°	5.96

### C#CN1CCC(C(F)(F)F)CC1

conformer	shape	ΔE (kcal/mol)
1	C5-C6-C7-F8 178°	0.00
2	C5-C6-C7-F8 58°	0.44
3	C5-C6-C7-F8 -178°	5.41